# Calculated proton affinities (isolated molecules, 298.15 K, machine-learned potential, ±0.02 eV)

## CN(C)C=CCF

| ion formed | atom | proton affinity (eV) |
| --- | --- | --- |
| C[NH+](C)C=CCF | N | 9.452 |

## CN(C)C=CN(C)CCCO

| ion formed | atom | proton affinity (eV) |
| --- | --- | --- |
| CN(C)C=C[NH+](C)CCCO | N | 10.454 |
| CN(C=C[NH+](C)C)CCCO | N | 10.222 |

## CN(C)C=COC(F)(F)F

| ion formed | atom | proton affinity (eV) |
| --- | --- | --- |
| C[NH+](C)C=COC(F)(F)F | N | 9.272 |

## CN(C)C=CP(C)C

| ion formed | atom | proton affinity (eV) |
| --- | --- | --- |
| CN(C)C=C[PH+](C)C | P | 10.472 |
| C[NH+](C)C=CP(C)C | N | 9.774 |

## CN(C)C=CS(C)=O

| ion formed | atom | proton affinity (eV) |
| --- | --- | --- |
| CN(C)C=CS(C)=[OH+] | O | 10.049 |
| C[NH+](C)C=CS(C)=O | N | 9.786 |

## CN(C)C=C[N+](=O)[O-]

| ion formed | atom | proton affinity (eV) |
| --- | --- | --- |
| C[NH+](C)C=C[N+](=O)[O-] | N | 8.944 |